## Conformers, calculated (gas phase, atoms numbered as in the SMILES, hydrogens last, ±0.4 kJ/mol)

### COc1ccc([C@H]2N[C@H]2c2ccc(C)cc2)cc1

{"conformer": "1", "shape": "C1-O2-C3-C4 180°; C5-C6-C7-N8 43°; N8-C9-C10-C11 -154°", "energy_above_the_lowest_kj_per_mol": 0.0}
{"conformer": "2", "shape": "C1-O2-C3-C4 0°; C5-C6-C7-N8 -138°; N8-C9-C10-C11 25°", "energy_above_the_lowest_kj_per_mol": 0.1}
{"conformer": "3", "shape": "C1-O2-C3-C4 -179°; C5-C6-C7-N8 -29°; N8-C9-C10-C11 -43°", "energy_above_the_lowest_kj_per_mol": 0.7}
{"conformer": "4", "shape": "C1-O2-C3-C4 179°; C5-C6-C7-N8 -25°; N8-C9-C10-C11 141°", "energy_above_the_lowest_kj_per_mol": 0.7}
{"conformer": "5", "shape": "C1-O2-C3-C4 -180°; C5-C6-C7-N8 -163°; N8-C9-C10-C11 -17°", "energy_above_the_lowest_kj_per_mol": 3.1}

### O=[N+]([O-])c1ccncc1/N=N/c1cccc2c1SC2

{"conformer": "1", "shape": "O1-N2-C4-C5 -43°; C8-C9-N10-N11 -33°; N10-N11-C12-C13 -179°", "energy_above_the_lowest_kj_per_mol": 0.0}
{"conformer": "2", "shape": "O1-N2-C4-C5 139°; C8-C9-N10-N11 -35°; N10-N11-C12-C13 7°", "energy_above_the_lowest_kj_per_mol": 9.1}
{"conformer": "3", "shape": "O1-N2-C4-C5 -120°; C8-C9-N10-N11 -150°; N10-N11-C12-C13 1°", "energy_above_the_lowest_kj_per_mol": 11.9}

### N#CC/C(O)=C/C(=O)CCl

{"conformer": "1", "shape": "C2-C3-C4-O5 177°; C3-C4-O5-H13 -180°; C4-C6-C7-O8 0°; C6-C7-C9-Cl10 -35°; hydrogen bond O5-H···O8 1.65 Å", "energy_above_the_lowest_kj_per_mol": 0.0}
{"conformer": "2", "shape": "C2-C3-C4-O5 -65°; C3-C4-O5-H13 179°; C4-C6-C7-O8 0°; C6-C7-C9-Cl10 22°; hydrogen bond O5-H···O8 1.66 Å", "energy_above_the_lowest_kj_per_mol": 5.9}
{"conformer": "3", "shape": "C2-C3-C4-O5 -62°; C3-C4-O5-H13 180°; C4-C6-C7-O8 0°; C6-C7-C9-Cl10 35°; hydrogen bond O5-H···O8 1.67 Å", "energy_above_the_lowest_kj_per_mol": 6.0}

### N#CC/C(O)=C\C(=O)CCl

{"conformer": "1", "shape": "C2-C3-C4-O5 0°; C3-C4-O5-H13 0°; C4-C6-C7-O8 0°; C6-C7-C9-Cl10 44°", "energy_above_the_lowest_kj_per_mol": 0.0}
{"conformer": "2", "shape": "C2-C3-C4-O5 66°; C3-C4-O5-H13 -178°; C4-C6-C7-O8 0°; C6-C7-C9-Cl10 46°", "energy_above_the_lowest_kj_per_mol": 3.6}
{"conformer": "3", "shape": "C2-C3-C4-O5 -64°; C3-C4-O5-H13 177°; C4-C6-C7-O8 3°; C6-C7-C9-Cl10 37°", "energy_above_the_lowest_kj_per_mol": 4.4}